**Calculated enthalpies of isomers of C9H8F3NO2 (gas phase, 298.15 K, from a machine-learned potential, ±0.011 eV)**

isomer	relative enthalpy (eV)
FC(F)(F)O[C@@H]1N[C@H]1Oc1ccccc1	0.000
FC(F)(F)O[C@@H]1N[C@@H]1Oc1ccccc1	0.103